A distorted molecule, calculated positions (nm), relaxed positions (nm), forces (kJ/mol/nm, ±9) and work on the way back, half of force times distance (kJ/mol). Atoms in the order of the SMILES, hydrogens last

C=CCCC(=S)OC[SiH3]

atom  x (nm)   y (nm)   z (nm)   x0 (nm)  y0 (nm)  z0 (nm)  Fx (kJ/mol/nm)  Fy (kJ/mol/nm)  Fz (kJ/mol/nm)  work (kJ/mol)
C1    -0.2225  0.0132   -0.0804  -0.2193  0.0126   -0.0810  674             -258            1934            0.6
C2    -0.1941  0.0009   0.0533   -0.1929  -0.0005  0.0488   -249            -1361           -2330           6.0
C3    -0.1516  -0.1312  0.1156   -0.1495  -0.1284  0.1131   541             986             -31             2.0
C4    -0.0085  -0.1217  0.1755   -0.0085  -0.1184  0.1737   -161            597             -324            1.3
C5    0.0923   -0.0857  0.0679   0.0925   -0.0859  0.0674   -332            -1158           26              0.1
S6    0.1439   -0.1999  -0.0371  0.1465   -0.1941  -0.0424  207             178             -234            1.4
O7    0.1265   0.0406   0.0704   0.1265   0.0423   0.0735   -679            580             994             2.0
C8    0.2143   0.0974   -0.0247  0.2168   0.0956   -0.0256  -109            -1056           -900            1.2
Si9   0.1272   0.1545   -0.1806  0.1276   0.1543   -0.1817  -416            268             -479            0.2
H10   -0.2130  -0.0699  -0.1487  -0.2116  -0.0718  -0.1483  -61             -168            91              0.1
H11   -0.2478  0.1078   -0.1238  -0.2493  0.1075   -0.1231  -142            349             -34             0.0
H12   -0.1980  0.0859   0.1156   -0.2003  0.0864   0.1137   -103            823             622             -0.3
H13   -0.2196  -0.1611  0.1949   -0.2185  -0.1551  0.1934   -84             -22             49              -0.1
H14   -0.1483  -0.2068  0.0396   -0.1507  -0.2092  0.0398   -198            -446            -351            0.7
H15   -0.0074  -0.0414  0.2492   -0.0058  -0.0404  0.2499   68              -167            245             0.1
H16   0.0199   -0.2179  0.2183   0.0181   -0.2137  0.2190   -26             217             57              0.5
H17   0.2893   0.0242   -0.0488  0.2930   0.0212   -0.0489  396             -414            -282            1.4
H18   0.2641   0.1762   0.0240   0.2639   0.1805   0.0238   400             1115            643             2.3
H19   0.0315   0.2622   -0.1463  0.0334   0.2618   -0.1450  112             -41             20              0.1
H20   0.2303   0.2086   -0.2722  0.2324   0.2094   -0.2700  -1              -30             116             0.1
H21   0.0512   0.0489   -0.2511  0.0556   0.0460   -0.2499  164             8               170             0.5

Sum of the work: 20.2 kJ/mol. Energy above the relaxed shape: 20.3 kJ/mol